## Enthalpies of homolysis (calculated, isolated molecules, 298.15 K, some bonds left out, from a machine-learned potential, ±3 kJ/mol)

### CC(=O)OC1CCC(CO)C(C(C)=O)C1

| bond | radicals formed | enthalpy of homolysis (kJ/mol) |
| --- | --- | --- |
| C-C | CC(=O)OC1C[CH]C(CO)CC1 + acetyl radical (C[C]=O) | 351.4 |
| C-C | CC(=O)OC1CCC(CO)C([C]=O)C1 + methyl radical ([CH3]) | 360.3 |
| C-C | CC(=O)OC1CC[CH]C(C(C)=O)C1 + [CH2]O | 365.6 |
| C-H | CC(=O)OC1CCC(CO)[C](C(C)=O)C1 + hydrogen atom ([H]) | 377.2 |
| C-O | CC([O])=O + CC(=O)C1C[CH]CCC1CO | 380.5 |
| C-C | methyl radical ([CH3]) + CC(=O)C1CC(O[C]=O)CCC1CO | 394.0 |
| C-H | CC(=O)OC1CCC([CH]O)C(C(C)=O)C1 + hydrogen atom ([H]) | 394.9 |
| C-O | [CH2]C1CCC(OC(C)=O)CC1C(C)=O + hydroxyl radical ([OH]) | 400.5 |
| C-H | CC(=O)OC1CC[C](CO)C(C(C)=O)C1 + hydrogen atom ([H]) | 403.7 |
| C-H | [CH2]C(=O)C1CC(OC(C)=O)CCC1CO + hydrogen atom ([H]) | 405.0 |
| C-H | [CH2]C(=O)OC1CCC(CO)C(C(C)=O)C1 + hydrogen atom ([H]) | 412.0 |
| C-H | CC(=O)OC1C[CH]C(CO)C(C(C)=O)C1 + hydrogen atom ([H]) | 413.7 |
| C-H | CC(=O)O[C]1CCC(CO)C(C(C)=O)C1 + hydrogen atom ([H]) | 417.4 |
| C-H | CC(=O)OC1[CH]CC(CO)C(C(C)=O)C1 + hydrogen atom ([H]) | 421.2 |
| C-O | acetyl radical (C[C]=O) + CC(=O)C1CC([O])CCC1CO | 423.4 |
| C-H | CC(=O)OC1[CH]C(C(C)=O)C(CO)CC1 + hydrogen atom ([H]) | 423.8 |
| O-H | CC(=O)OC1CCC(C[O])C(C(C)=O)C1 + hydrogen atom ([H]) | 441.2 |

### CC(=O)Oc1cccc(C(=O)OCCl)c1

| bond | radicals formed | enthalpy of homolysis (kJ/mol) |
| --- | --- | --- |
| C-O | acetyl radical (C[C]=O) + [O]c1cccc(C(=O)OCCl)c1 | 324.2 |
| C-Cl | [CH2]OC(=O)c1cccc(OC(C)=O)c1 + chlorine atom ([Cl]) | 343.5 |
| C-O | CC(=O)Oc1cccc(C([O])=O)c1 + [CH2]Cl | 361.0 |
| C-C | methyl radical ([CH3]) + O=[C]Oc1cccc(C(=O)OCCl)c1 | 399.9 |
| C-O | CC(=O)Oc1cccc([C]=O)c1 + [O]CCl | 405.3 |
| C-H | CC(=O)Oc1cccc(C(=O)O[CH]Cl)c1 + hydrogen atom ([H]) | 410.9 |
| C-H | [CH2]C(=O)Oc1cccc(C(=O)OCCl)c1 + hydrogen atom ([H]) | 412.2 |
| C-O | CC([O])=O + O=C(OCCl)c1c[c]ccc1 | 418.4 |
| C-C | CC(=O)Oc1c[c]ccc1 + O=[C]OCCl | 453.7 |
| C-H | CC(=O)Oc1c[c]cc(C(=O)OCCl)c1 + hydrogen atom ([H]) | 474.2 |
| C-H | CC(=O)Oc1[c]ccc(C(=O)OCCl)c1 + hydrogen atom ([H]) | 475.9 |
| C-H | CC(=O)Oc1cc[c]c(C(=O)OCCl)c1 + hydrogen atom ([H]) | 479.0 |
| C-H | CC(=O)Oc1[c]c(C(=O)OCCl)ccc1 + hydrogen atom ([H]) | 479.9 |

### CCCOC(=O)C(N)Cc1ccccc1

| bond | radicals formed | enthalpy of homolysis (kJ/mol) |
| --- | --- | --- |
| C-C | CCCOC(=O)[CH]N + benzyl radical ([CH2]c1ccccc1) | 253.6 |
| C-H | CCCOC(=O)[C](N)Cc1ccccc1 + hydrogen atom ([H]) | 336.6 |
| C-N | CCCOC(=O)[CH]Cc1ccccc1 + amino radical ([NH2]) | 346.5 |
| C-C | CCCO[C]=O + N[CH]Cc1ccccc1 | 364.4 |
| C-C | ethyl radical ([CH2]C) + [CH2]OC(=O)C(N)Cc1ccccc1 | 380.0 |
| C-C | methyl radical ([CH3]) + [CH2]COC(=O)C(N)Cc1ccccc1 | 381.9 |
| C-H | CCCOC(=O)C(N)[CH]c1ccccc1 + hydrogen atom ([H]) | 382.4 |
| C-H | CC[CH]OC(=O)C(N)Cc1ccccc1 + hydrogen atom ([H]) | 412.2 |
| C-H | C[CH]COC(=O)C(N)Cc1ccccc1 + hydrogen atom ([H]) | 416.9 |
| C-O | CCC[O] + NC([C]=O)Cc1ccccc1 | 419.6 |
| N-H | CCCOC(=O)C([NH])Cc1ccccc1 + hydrogen atom ([H]) | 425.6 |
| C-H | [CH2]CCOC(=O)C(N)Cc1ccccc1 + hydrogen atom ([H]) | 427.0 |
| C-C | [CH2]C(N)C(=O)OCCC + phenyl radical ([c]1ccccc1) | 439.4 |
| C-H | CCCOC(=O)C(N)Cc1c[c]ccc1 + hydrogen atom ([H]) | 471.8 |
| C-H | CCCOC(=O)C(N)Cc1[c]cccc1 + hydrogen atom ([H]) | 473.0 |
| C-H | CCCOC(=O)C(N)Cc1cc[c]cc1 + hydrogen atom ([H]) | 473.3 |